Relaxed molecules, calculated positions (Å). Atoms in the order of the SMILES, hydrogens last

atom,x (Å),y (Å),z (Å)
C1,-0.607,-3.495,-0.980
O2,0.528,-2.671,-0.775
C3,0.188,-1.344,-0.558
O4,-0.382,-0.819,-1.734
C5,1.467,-0.642,-0.186
C6,1.563,0.605,0.291
C7,0.405,1.490,0.512
O8,-0.724,1.280,0.105
S9,0.815,2.929,1.445
C10,-0.805,3.703,1.478
H11,-0.240,-4.513,-1.070
H12,-1.139,-3.211,-1.886
H13,-1.288,-3.429,-0.126
H14,-0.541,-1.268,0.261
H15,-0.789,0.015,-1.467
H16,2.366,-1.228,-0.323
H17,2.533,1.012,0.547
H18,-1.502,3.087,2.036
H19,-0.680,4.666,1.966
H20,-1.167,3.839,0.464

Bonds of each atom but hydrogen, with their lengths:
C1: O2 1.417, H11 1.086, H12 1.088, H13 1.094
O2: C1 1.417, C3 1.387
C3: O2 1.387, O4 1.408, C5 1.506, H14 1.099
O4: C3 1.408, H15 0.966
C5: C3 1.506, C6 1.339, H16 1.082
C6: C5 1.339, C7 1.474, H17 1.083
C7: C6 1.474, O8 1.218, S9 1.763
O8: C7 1.218
S9: C7 1.763, C10 1.796
C10: S9 1.796, H18 1.085, H19 1.087, H20 1.085

Double bonds: C5=C6, C7=O8

SMILES: CO[C@H](O)/C=C\C(=O)SC

atom,x (Å),y (Å),z (Å)
C1,1.105,3.424,0.569
C2,0.772,2.197,1.362
O3,0.864,2.149,2.582
N4,0.379,1.116,0.617
C5,0.059,-0.122,1.125
O6,0.131,-0.298,2.425
C7,-0.323,-1.141,0.291
C8,-0.406,-0.953,-1.117
O9,-0.156,0.095,-1.728
C10,-0.840,-2.111,-2.011
N11,-1.116,-3.359,-1.260
O12,-2.245,-3.507,-0.817
O13,-0.185,-4.135,-1.102
H14,0.448,3.531,-0.291
H15,1.031,4.293,1.214
H16,2.129,3.340,0.208
H17,0.293,1.156,-0.403
H18,0.421,0.557,2.827
H19,-0.565,-2.086,0.749
H20,-0.044,-2.322,-2.716
H21,-1.756,-1.829,-2.521

Bonds of each atom but hydrogen, with their lengths:
C1: C2 1.498, H14 1.088, H15 1.085, H16 1.089
C2: C1 1.498, O3 1.224, N4 1.370
O3: C2 1.224
N4: C2 1.370, C5 1.376, H17 1.024
C5: N4 1.376, O6 1.314, C7 1.371
O6: C5 1.314, H18 0.988
C7: C5 1.371, C8 1.423, H19 1.078
C8: C7 1.423, O9 1.239, C10 1.526
O9: C8 1.239
C10: C8 1.526, N11 1.482, H20 1.084, H21 1.086
N11: C10 1.482, O12 1.222, O13 1.222
O12: N11 1.222
O13: N11 1.222

Double bonds: C2=O3, C5=C7, C8=O9, N11=O12

SMILES: CC(=O)N/C(O)=C\C(=O)C[N+](=O)[O-]